Relaxed molecules: calculated positions (Å); atoms in the order of the SMILES, hydrogens last

## CC(=O)OC(=N)CS

atom x y z
C1 -1.554 -0.594 -2.017
C2 -1.151 0.328 -0.910
O3 -1.505 1.467 -0.781
O4 -0.310 -0.325 -0.056
C5 0.263 0.298 1.055
N6 -0.051 1.388 1.594
C7 1.389 -0.547 1.555
S8 2.840 -0.421 0.470
H9 -0.668 -0.999 -2.499
H10 -2.118 -1.428 -1.603
H11 -2.163 -0.052 -2.731
H12 -0.804 1.851 1.095
H13 1.112 -1.598 1.547
H14 1.642 -0.238 2.563
H15 3.078 0.870 0.721

Double bonds: C2=O3, C5=N6

Angles: C1–C2–O3 126°, C1–C2–O4 110°, O3–C2–O4 125°, C2–O4–C5 122°, O4–C5–N6 129°, O4–C5–C7 109°, N6–C5–C7 122°, C5–C7–S8 111°

## CN(C)C[SiH2]N

atom x y z
C1 -1.512 -1.495 0.468
N2 -0.685 -0.320 0.249
C3 -1.395 0.630 -0.588
C4 0.590 -0.699 -0.362
Si5 1.842 0.699 -0.330
N6 1.756 1.319 1.261
H7 -1.747 -2.016 -0.473
H8 -0.994 -2.190 1.126
H9 -2.448 -1.201 0.941
H10 -0.810 1.540 -0.711
H11 -2.342 0.894 -0.118
H12 -1.607 0.223 -1.590
H13 0.451 -1.096 -1.383
H14 1.019 -1.512 0.231
H15 1.558 1.691 -1.398
H16 3.191 0.166 -0.613
H17 0.865 1.239 1.722
H18 2.270 2.126 1.568

Angles: C1–N2–C3 110°, C1–N2–C4 110°, C3–N2–C4 111°, N2–C4–Si5 112°, C4–Si5–N6 105°